Geometry, calculated (isolated molecules, Å, at the energy minimum):

**ON[C@H]1C[C@H]([C@H](F)c2noc3c2SCCCNC3)N[C@@H]2C[C@@]2(F)C1, C15H22F2N4O2S**

46
C15H22F2N4O2S
C 0.2496 -0.6135 4.0836
H 1.0506 -1.0887 -1.8633
C 1.9601 0.4267 -3.0839
H 3.1476 0.5108 -0.6754
S -2.2829 0.2525 2.0398
C -1.4701 -1.0964 1.2660
H 0.5948 2.6753 -2.8092
H -1.3049 2.2353 2.7846
C -0.9149 -2.2095 1.8261
H -1.4342 -0.9799 -2.2228
H 0.5749 0.4153 0.0918
F -3.0205 -0.2032 -1.2682
H -0.1112 1.2502 1.9475
C 1.5195 -0.1166 -1.7127
N -0.7964 -1.6322 4.2301
H 2.5558 -0.3195 -3.6075
C 0.5528 0.7996 -0.9279
C -0.8941 1.2279 2.7051
H -1.4107 1.4703 -0.4807
H -1.7045 -1.1917 4.1938
H 0.9147 2.5368 -5.1674
O -0.4303 -3.0119 0.8684
C -0.7477 -2.6830 3.2389
N -0.6882 -2.4444 -0.3818
H 0.9793 1.8059 -0.8818
H -1.0921 0.8850 4.8255
F -0.0699 -0.3765 -3.9275
C -0.0638 1.9405 -3.2673
H 2.5640 1.3290 -2.9599
H 2.6993 -1.8605 0.2296
C -0.3262 0.7954 4.0506
H -0.5542 1.4646 -5.4071
C -0.9469 0.9127 -1.2988
C 0.6926 0.7686 -3.7919
N -1.2540 1.6082 -2.5695
H 0.4630 1.5053 4.3095
C 0.2289 1.8145 -4.7516
H 0.8292 -0.7829 3.1687
H -1.8558 2.4014 -2.4149
C -1.2924 -1.3126 -0.1388
H 0.9455 -0.6977 4.9200
C -1.6505 -0.4446 -1.3023
N 2.7414 -0.3799 -0.9495
O 2.3770 -0.9607 0.3173
H 0.2040 -3.2127 3.3071
H -1.5285 -3.4132 3.4578

Rotational constants (GHz): 0.404, 0.156, 0.146

**ON[C@H]1C[C@H]([C@@H](F)c2noc3c2SCCCNC3)N[C@@H]2C[C@]2(F)C1, C15H22F2N4O2S**

46
C15H22F2N4O2S
F 3.5723 0.3403 2.4976
C -0.3429 2.2137 -1.2707
C -1.2047 -1.5316 -1.4074
H 3.6934 -2.9929 2.4351
C -0.1040 -1.1959 1.3379
C -3.5585 0.9089 -2.8593
H 0.2266 3.0468 -1.6863
H -1.7817 3.4298 -0.3198
H 4.9880 -1.7441 2.0511
H -0.4140 -2.1619 1.7389
H -2.0657 1.8747 -3.8339
H -4.3438 1.1783 -2.1489
N 0.7663 0.9807 1.9416
S -0.0717 0.8725 -2.4861
H -3.5237 3.4993 -1.9164
H -0.2597 -0.2349 3.2245
H 1.9076 -0.5932 4.1177
H -4.0606 0.4344 -3.7055
H -2.3182 1.7912 -0.5493
C 1.7237 -1.0343 3.1367
H 1.0932 -0.5025 -0.3268
C 0.5121 -0.3638 2.4648
C -1.7920 2.6101 -1.0434
O 1.1652 1.8575 2.9947
N -2.3592 -2.1139 -1.2379
C 0.0595 -2.2062 -0.9724
C -1.3333 -0.2542 -2.0418
H 0.1043 1.9255 -0.3210
N -2.8958 2.1111 -3.3105
C 3.0795 -1.4527 0.9480
H 2.0594 1.5907 3.2440
C -2.5772 3.0825 -2.2688
C 0.7967 -1.4557 0.1322
H 0.7264 -2.2942 -1.8357
H 3.5854 -0.8088 0.2310
C -2.6801 -0.1320 -2.2275
H -0.9995 -0.6688 1.0046
H 1.5600 0.9468 1.3065
H -2.0382 3.8989 -2.7528
H 2.2386 -2.8996 -0.1966
N 1.9690 -2.2406 0.5206
C 2.9812 -0.9086 2.3317
C 3.9424 -2.0100 2.0658
F -0.2255 -3.4878 -0.5472
O -3.3040 -1.2168 -1.7535
H 1.5032 -2.0887 3.2944

Rotational constants (GHz): 0.377, 0.152, 0.127

**ON[C@H]1C[C@H]([C@H](O)c2ccc3c(c2)CCNC3)[C@H]2CC[C@@]12Br, C17H23BrN2O2**

45
C17H23BrN2O2
C -0.5184 0.2690 1.5360
H 1.4585 -0.9523 5.5660
H -1.2485 0.4686 -5.2952
H -1.0760 -0.6589 1.4578
C 0.9941 1.6774 2.7680
H 2.4531 -0.5735 4.1673
C -0.5362 0.5893 -1.9409
H 0.3371 -1.9679 -4.4520
H -1.0421 -1.9348 -0.9715
O 0.9514 -3.3901 -0.8396
C 0.1231 2.3905 0.6204
H 0.3120 0.5141 -4.4629
C 0.9073 2.6193 1.7395
H -2.3868 0.5130 -3.1203
H -1.2702 -1.9674 -5.2001
H -0.5862 -0.5021 4.3507
C 1.5264 -0.3148 4.6853
Br -2.9828 -2.4577 -2.9501
O -2.2047 2.0246 -1.1172
H 2.9245 1.8246 3.6670
C 0.3358 -0.5471 3.7627
H 0.7845 1.3535 5.5696
H 1.8832 -3.4480 -1.0597
H -0.0169 1.5130 -2.2073
C -1.4111 0.9071 -0.7262
C -1.3043 -1.4728 -3.0492
C -0.6450 -1.5006 -4.4450
N 1.6441 1.0751 5.1111
H 1.2215 -0.5633 -2.4675
C -0.4113 -1.8128 -1.8584
H 1.7641 2.9801 4.2862
C -1.3900 0.0824 -3.1055
H -2.7380 2.2851 -0.3630
H -2.0628 0.0501 -0.5186
N 0.3550 -3.0245 -2.0994
H 0.9383 -0.5183 -0.7261
C 1.8790 1.9440 3.9670
C 0.2747 0.4869 2.6653
H -0.3110 -3.7750 -2.2636
C -0.5989 1.1998 0.5088
H 1.4630 3.5457 1.8245
C 0.4480 -0.5630 -1.6961
H 0.3774 -1.5463 3.3242
C -0.6712 0.0463 -4.4770
H 0.0564 3.1316 -0.1648

Rotational constants (GHz): 0.438, 0.115, 0.106

**ON[C@H]1C[C@@H]([C@H](O)c2ccc3c(c2)CCNC3)[C@H]2CC[C@@]12Br, C17H23BrN2O2**

45
C17H23BrN2O2
C 1.4482 0.8672 -1.3424
C 3.2089 3.4628 2.6517
C 1.6897 0.3963 0.9964
C -2.9559 -1.3270 -0.5172
C -1.5719 -0.6267 -0.6037
H -1.5208 0.3614 -0.1551
H -1.0758 -1.2901 -2.6741
H -3.9225 -0.3206 -2.2111
C -0.5651 -1.6153 -0.0245
H 3.2800 3.8585 3.6640
C -1.1785 -2.9776 -0.3491
H -0.5460 -1.4871 1.0630
H -0.7527 -3.7824 0.2462
C 2.1702 2.6101 0.1748
O 1.6370 -2.4150 0.1718
C 2.0962 1.7084 1.2403
N -3.4553 -3.7637 -0.8035
C -1.7280 -0.5941 -2.1493
H 1.9151 2.8720 -1.9375
H -3.0631 -4.6770 -0.6014
H 1.6568 4.6362 2.0780
C 1.8487 2.1752 -1.1104
H 0.8892 -1.6407 -1.5959
H -2.8606 -2.8506 0.9966
H 3.6461 4.1450 0.0226
O -4.7581 -3.8327 -0.2030
H -3.4447 -1.9967 -2.5733
C 2.4309 2.1521 2.6437
N 2.6138 4.4750 1.7872
H 1.5024 2.2852 3.2074
H 2.0039 4.7153 -0.1852
H 1.1996 0.5447 -2.3460
H -1.0235 -3.2197 -1.4048
Br -4.2660 -0.4736 0.6409
C 0.8607 -1.4395 -0.5185
C -3.1864 -1.0962 -2.0205
C 2.6247 4.0364 0.3996
H 4.2283 3.2932 2.2968
C 1.3598 -0.0358 -0.2841
H -1.6138 0.3917 -2.5924
H 2.5568 -2.2841 -0.0697
H -5.3361 -3.5242 -0.9040
H 1.6362 -0.3057 1.8207
C -2.6722 -2.7774 -0.0785
H 2.9937 1.3672 3.1534

Rotational constants (GHz): 0.423, 0.113, 0.103

**ON[C@H]1C[C@H](CSc2nc3ccncc3[nH]2)CCN1, C12H17N5OS**

36
C12H17N5OS
C -3.3264 -0.7507 4.4099
H 2.8447 2.2630 -2.4549
N 2.6031 0.2494 -2.9096
H 2.2216 -1.4901 -0.9070
C 1.6307 -0.8311 -2.8395
H 2.8469 0.3899 -3.8823
C -1.5526 1.3783 4.1750
H 0.7119 -0.5909 -3.3936
H 0.7867 -0.1073 0.4316
C 0.8193 0.1126 -0.6361
C -2.7421 -0.4541 3.1865
H 1.1809 1.8393 -2.8477
N 2.1524 -2.0415 -3.4429
C -0.5940 0.5287 -1.0425
C 2.0888 1.4884 -2.3337
H -1.9925 1.5671 6.2613
H 1.4022 2.1834 -0.4092
H -4.0213 -1.5712 4.5375
C 1.7977 1.2704 -0.8574
S -1.8742 -0.6611 -0.5723
H -3.3669 -1.8046 1.6379
H -0.8721 2.2154 4.1357
H -0.8627 1.4770 -0.5812
C -2.0062 -0.2659 1.1171
H 3.0676 -2.1973 -3.0268
H -0.7058 0.6247 -2.1219
H 1.9703 -2.3807 -5.2984
H 2.7379 1.0340 -0.3564
O 2.4766 -1.7265 -4.8137
H 0.5676 -1.9286 -1.3340
N -3.0433 -0.0187 5.4840
C -1.8468 0.6148 3.0496
C -2.1827 1.0093 5.3544
C 1.3072 -1.1292 -1.3846
N -1.3984 0.7129 1.7423
N -2.8263 -1.0088 1.9230

Rotational constants (GHz): 0.972, 0.137, 0.127

**ON[C@H]1C[C@@H](CSc2nc3ccncc3[nH]2)CCN1, C12H17N5OS**

36
C12H17N5OS
H -3.0304 -0.1596 3.1344
H 0.9466 0.0618 -5.2355
N -0.2545 -3.1335 1.5335
C -3.7634 -2.1833 3.2776
C 1.8841 0.1902 0.8155
C -2.4750 -3.9262 2.5034
C 0.2196 3.1329 -1.0036
H 0.2040 -3.9737 1.2329
H -0.1924 1.0722 -2.7292
H 0.5389 2.5575 1.0435
H 2.9443 0.4290 0.7152
N -0.5548 -0.9392 1.8976
C 1.0059 2.4004 0.0698
H -0.8251 2.7892 -0.9699
C -2.8399 -1.2046 2.9422
H 1.6306 -0.3471 -1.9243
H 0.0466 0.5144 -0.2075
C 1.6280 0.7070 -1.6496
S 1.8167 -1.6156 0.7203
N 1.3637 1.4534 -4.0265
H 2.0197 2.8084 0.1106
H 0.3265 3.4122 -3.0254
C -1.4946 -3.0167 2.1324
C 1.0659 0.9087 -0.2471
H 0.2211 4.2052 -0.8140
H -4.6990 -1.9020 3.7417
C 0.8221 1.4933 -2.6716
N -3.6011 -3.5048 3.0726
H 2.6602 1.0738 -1.6820
H 1.5543 0.4662 1.8153
O 1.4528 0.0753 -4.4211
C -1.6603 -1.6420 2.3482
N 0.8258 2.8979 -2.3106
H 2.3323 1.7550 -3.9628
H -2.3659 -4.9919 2.3478
C 0.2468 -1.8638 1.4263

Rotational constants (GHz): 0.628, 0.156, 0.149